# Conformers (computed, isolated molecules, atoms numbered as in the SMILES, hydrogens last, machine-learned potential, ±0.4 kJ/mol)

## CC#C[C@H](N)CC(=O)O

conformer	shape	relative energy (kJ/mol)
1	C3-C4-N5-H14 -49°; C3-C4-C6-C7 -172°; C4-C6-C7-O8 144°; C6-C7-O9-H18 2°; hydrogen bond O9-H···N5 1.79 Å	0.00
2	C3-C4-N5-H14 46°; C3-C4-C6-C7 -175°; C4-C6-C7-O8 4°; C6-C7-O9-H18 -180°	2.08
3	C3-C4-N5-H14 -58°; C3-C4-C6-C7 62°; C4-C6-C7-O8 20°; C6-C7-O9-H18 -178°; hydrogen bond N5-H···O8 2.24 Å	3.45
4	C3-C4-N5-H14 163°; C3-C4-C6-C7 57°; C4-C6-C7-O8 -142°; C6-C7-O9-H18 -5°; hydrogen bond O9-H···N5 1.81 Å	3.66
5	C3-C4-N5-H14 -54°; C3-C4-C6-C7 -56°; C4-C6-C7-O8 127°; C6-C7-O9-H18 180°	7.82

## CC#C[C@H](N)CC(C)=O

conformer	shape	relative energy (kJ/mol)
1	C3-C4-N5-H14 47°; C3-C4-C6-C7 -174°; C4-C6-C7-C8 -175°	0.00
2	C3-C4-N5-H14 -57°; C3-C4-C6-C7 62°; C4-C6-C7-C8 -166°; hydrogen bond N5-H···O9 2.23 Å	2.75
3	C3-C4-N5-H14 -62°; C3-C4-C6-C7 179°; C4-C6-C7-C8 48°	4.64
4	C3-C4-N5-H14 61°; C3-C4-C6-C7 -63°; C4-C6-C7-C8 126°	6.08

## CC#C[C@H](N)C[C@H]1CO1

conformer	shape	relative energy (kJ/mol)
1	C3-C4-N5-H14 59°; C3-C4-C6-C7 -60°; C4-C6-C7-C8 -143°	0.00
2	C3-C4-N5-H14 58°; C3-C4-C6-C7 63°; C4-C6-C7-C8 96°	2.34
3	C3-C4-N5-H14 56°; C3-C4-C6-C7 -62°; C4-C6-C7-C8 94°	2.59
4	C3-C4-N5-H14 60°; C3-C4-C6-C7 -173°; C4-C6-C7-C8 92°	2.62
5	C3-C4-N5-H14 168°; C3-C4-C6-C7 -65°; C4-C6-C7-C8 -145°	3.64

## CC#C[C@H](N)C[C@@H]1CO1

conformer	shape	relative energy (kJ/mol)
1	C3-C4-N5-H14 -72°; C3-C4-C6-C7 55°; C4-C6-C7-C8 143°; hydrogen bond N5-H···O9 2.27 Å	0.00
2	C3-C4-N5-H14 65°; C3-C4-C6-C7 -170°; C4-C6-C7-C8 144°	0.17
3	C3-C4-N5-H14 56°; C3-C4-C6-C7 -59°; C4-C6-C7-C8 -92°	2.96
4	C3-C4-N5-H14 158°; C3-C4-C6-C7 179°; C4-C6-C7-C8 135°	4.33
5	C3-C4-N5-H14 58°; C3-C4-C6-C7 -172°; C4-C6-C7-C8 -97°	4.36

## CC#C[C@H](N)COC(F)(F)F

conformer	shape	relative energy (kJ/mol)
1	C3-C4-N5-H16 173°; C3-C4-C6-O7 -176°; C4-C6-O7-C8 -177°; C6-O7-C8-F9 -60°	0.00
2	C3-C4-N5-H16 -60°; C3-C4-C6-O7 65°; C4-C6-O7-C8 -179°; C6-O7-C8-F9 -179°	0.41
3	C3-C4-N5-H16 175°; C3-C4-C6-O7 -180°; C4-C6-O7-C8 102°; C6-O7-C8-F9 -177°	2.49
4	C3-C4-N5-H16 -47°; C3-C4-C6-O7 -60°; C4-C6-O7-C8 172°; C6-O7-C8-F9 178°	3.33
5	C3-C4-N5-H16 -49°; C3-C4-C6-O7 -167°; C4-C6-O7-C8 -172°; C6-O7-C8-F9 -179°	5.63

## CC#C[C@H](N)CS

conformer	shape	relative energy (kJ/mol)
1	C3-C4-N5-H12 -64°; C3-C4-C6-S7 65°; C4-C6-S7-H16 -63°	0.00
2	C3-C4-N5-H12 -49°; C3-C4-C6-S7 -170°; C4-C6-S7-H16 -49°	2.22
3	C3-C4-N5-H12 -53°; C3-C4-C6-S7 68°; C4-C6-S7-H16 81°	4.33
4	C3-C4-N5-H12 178°; C3-C4-C6-S7 65°; C4-C6-S7-H16 -62°	6.26
5	C3-C4-N5-H12 -170°; C3-C4-C6-S7 -179°; C4-C6-S7-H16 68°	6.43